Calculated deprotonation enthalpies (gas phase, 298.15 K, ±0.02 eV)

CN(CS(C)(=O)=O)N=O:

| ion formed | atom | deprotonation enthalpy (eV) |
| --- | --- | --- |
| CN([CH-]S(C)(=O)=O)N=O | C | 15.249 |
| [CH2-]S(=O)(=O)CN(C)N=O | C | 15.433 |

CN(CS(C)=O)N=O:

| ion formed | atom | deprotonation enthalpy (eV) |
| --- | --- | --- |
| CN([CH-]S(C)=O)N=O | C | 15.616 |
| [CH2-]S(=O)CN(C)N=O | C | 15.839 |